**Computed geometry (gas phase, Å, at the energy minimum)**

**COCN(C)C(=O)C[SiH3], C5H13NO2Si**

Rotational constants (GHz): 2.554, 0.736, 0.653

22
C5H13NO2Si
O -0.62 -2.33 -1.23
H 1.91 -2.17 0.39
H 1.64 1.47 1.26
H 0.07 3.78 2.28
Si -0.20 3.12 0.99
O -0.30 1.24 -1.12
C 1.30 -1.36 0.79
H -2.60 -2.52 -0.88
H 0.42 3.92 -0.08
H -2.16 -1.08 -1.83
H 0.51 -1.81 1.41
C 0.57 1.40 1.08
N 0.74 -0.61 -0.33
C 0.30 0.67 -0.21
H -1.65 3.03 0.81
H 0.09 -0.69 -2.27
H -1.86 -1.11 -0.08
H 0.15 0.85 1.93
C 0.39 -1.39 -1.50
H 1.25 -1.97 -1.81
C -1.88 -1.72 -0.99
H 1.92 -0.73 1.40

**CC(=O)NC1=C[C@H](S(C)(=O)=O)C1, C7H11NO3S**

Rotational constants (GHz): 2.233, 0.387, 0.366

23
C7H11NO3S
C -0.31 -2.79 0.16
H 1.70 -0.33 -0.30
C -1.08 -4.05 0.40
H 0.49 1.88 -1.77
H -1.88 1.26 0.02
S 0.39 2.72 0.42
H -2.07 -1.76 -0.12
H 2.31 3.67 1.29
H -1.75 0.84 -1.72
C 0.71 0.08 -0.45
N -1.07 -1.68 -0.13
H 2.56 1.95 0.91
C 0.20 1.45 -0.81
O -0.11 2.23 1.67
O -0.14 3.94 -0.13
C -1.24 0.84 -0.76
H -0.58 -4.62 1.18
H -1.08 -4.65 -0.51
C -0.53 -0.44 -0.40
C 2.14 2.89 0.56
O 0.90 -2.73 0.18
H -2.12 -3.87 0.69
H 2.55 3.17 -0.41

**C=Cc1ccnc([C@H](C(=O)OCCO)c2cc(C)n(C=O)n2)n1, C15H16N4O4**

Rotational constants (GHz): 0.313, 0.215, 0.150

39
C15H16N4O4
H 1.08 -3.33 2.26
N -1.37 -0.42 0.60
H -3.11 3.29 -0.92
H -4.33 2.33 -0.06
N 1.57 0.70 -1.27
H -0.62 2.72 -0.04
C 1.92 0.82 0.00
O 0.60 -1.35 2.59
O -1.54 -3.07 1.80
C 3.99 1.59 -0.45
H -0.99 -4.14 3.43
H 0.21 0.10 -3.30
H 0.73 0.33 -5.07
C 0.95 0.41 -4.02
O 1.82 -1.83 0.75
H 4.94 1.95 -0.08
C -0.91 -3.12 3.07
H -3.86 1.88 -1.69
H 1.08 0.99 1.94
C 3.74 1.49 -1.80
O -4.71 -0.34 -0.40
H 2.88 1.21 -4.32
H -3.42 -1.73 0.36
C -1.09 1.76 0.10
H -1.42 -2.47 3.78
H 1.03 -2.80 3.96
N 3.08 1.27 0.48
C 0.91 0.39 1.04
N -2.53 0.12 0.11
C -3.65 -0.71 0.02
C -2.39 1.45 -0.20
C -0.50 0.57 0.59
H 4.49 1.76 -2.54
C 2.48 1.03 -2.19
H -1.41 -2.19 1.44
C 0.55 -2.73 2.99
C -3.49 2.29 -0.75
C 1.18 -1.07 1.42
C 2.13 0.90 -3.61

**NCc1cnc(C(=O)O)nc1, C6H7N3O2**

Rotational constants (GHz): 3.400, 0.593, 0.515

18
C6H7N3O2
N 0.55 -1.19 -0.89
H -3.15 0.19 2.40
H -1.27 1.77 1.96
N 1.45 1.01 -0.79
C -0.32 0.36 0.69
N -2.57 0.10 1.58
H 1.49 -2.25 -2.26
O 3.15 0.15 -2.86
O 2.21 -1.87 -2.79
H -0.87 0.25 2.74
H -0.99 -1.67 0.40
H 0.62 2.29 0.59
C -0.30 -0.90 0.09
C -1.26 0.69 1.82
H -3.05 0.60 0.83
C 2.35 -0.60 -2.39
C 0.59 1.28 0.19
C 1.38 -0.22 -1.28

**N#Cc1noc(N(COC2CCCCCCC2)OC(F)F)n1, C13H18F2N4O3**

Rotational constants (GHz): 0.361, 0.189, 0.160

40
C13H18F2N4O3
N -0.90 -2.63 -3.94
C 1.05 0.48 2.30
H 0.41 1.53 -1.98
F -0.36 -3.35 1.97
H 1.73 3.31 0.10
O 1.48 -0.65 -1.07
C -0.26 1.27 2.32
C 0.86 3.01 -0.48
C 1.04 0.46 -0.26
H 0.75 3.75 -1.27
N -4.26 -2.40 -4.71
H 2.12 1.68 -1.62
F -2.22 -2.25 2.08
H -0.98 3.27 2.46
C -1.37 -2.84 1.25
C -0.75 -2.38 -1.78
H 1.87 -2.61 -1.12
O -0.01 -2.58 -2.87
C -3.27 -2.42 -4.11
C -0.19 2.74 1.91
H 2.38 1.57 1.00
O -0.90 -1.82 0.43
C -0.38 3.08 0.42
H -1.01 0.77 1.71
H -0.65 1.21 3.34
H 2.66 -0.15 1.01
H 1.58 -1.97 0.52
H 1.67 0.81 3.14
H -1.19 2.47 0.01
H 0.75 3.18 2.26
H -0.74 4.11 0.39
H -0.00 0.28 -0.00
C 1.12 1.67 -1.17
N -0.09 -2.39 -0.57
C 1.29 -1.91 -0.53
C -2.06 -2.45 -3.35
N -2.03 -2.28 -1.99
H 0.82 -0.57 2.49
C 1.87 0.60 1.02
H -1.85 -3.63 0.69

**CCOC1(C(=O)N[C@H]2CCC[C@@H]2C(=O)OC)CCCC1, C15H25NO4**

Rotational constants (GHz): 0.536, 0.231, 0.212

45
C15H25NO4
H -2.16 -0.75 2.23
H -2.56 3.34 2.35
C 2.00 -1.48 -1.09
H -1.65 -1.56 -2.56
H 4.48 -0.03 -2.31
H -2.96 -0.13 0.27
C 0.86 -1.97 -1.94
H -0.83 -1.16 1.14
O -0.23 -2.20 -1.20
O -0.62 0.79 -1.75
H 1.06 0.58 0.88
C -1.29 1.28 0.51
H -1.29 -3.31 -2.62
H 3.32 -1.99 -2.71
H -0.49 3.18 1.18
H -0.45 -2.02 3.47
C -1.35 2.81 0.62
C 3.40 -1.79 -1.65
H -2.20 -2.63 -1.24
C -2.74 0.93 0.18
C -1.10 -0.58 2.03
H -0.51 -0.36 4.08
H 3.81 -2.68 -1.17
H 5.20 -0.77 -0.90
N 0.94 0.58 -0.12
H 3.62 1.44 -0.60
H 1.88 -1.88 -0.08
H -3.19 3.95 0.84
H -4.55 2.00 0.79
H -3.63 1.31 2.12
H -1.32 3.22 -0.38
C 3.38 0.38 -0.51
C -3.54 1.81 1.15
O -0.88 0.81 1.79
C -2.70 3.10 1.30
C 1.97 0.06 -0.98
H -2.91 1.22 -0.85
O 0.90 -2.10 -3.14
C -0.31 0.84 -0.57
C 4.25 -0.53 -1.37
C -0.26 -0.98 3.22
H 0.80 -0.86 3.00
H 1.80 0.47 -1.98
C -1.42 -2.44 -1.97
H 3.47 0.10 0.55